Electron affinities of radicals, calculated (isolated molecules, 298.15 K, ±0.02 eV):

{"radical": "C=Cc1ccnc(C[O])c1", "anion": "C=Cc1ccnc(C[O-])c1", "electron_affinity_ev": 2.218}
{"radical": "C=Cc1ccnc([N]C(C)=O)c1", "anion": "C=Cc1ccnc([N-]C(C)=O)c1", "electron_affinity_ev": 2.981}
{"radical": "[CH2]C(=O)Nc1cc(C=C)ccn1", "anion": "C=Cc1ccnc(NC([CH2-])=O)c1", "electron_affinity_ev": 2.052}